**Computed enthalpies of homolysis (isolated molecules, 298.15 K, from a machine-learned potential, ±2 kJ/mol)**

CC(=O)c1nc(N)cc(CN)n1

bond,radicals formed,enthalpy of homolysis (kJ/mol)
C-C,[CH3] (methyl radical) + NCc1cc(N)nc([C]=O)n1,360.0
C-C,C[C]=O (acetyl radical) + NCc1cc(N)n[c]n1,380.4
C-N,CC(=O)c1n[c]cc(CN)n1 + [NH2] (amino radical),452.4
C-C,CC(=O)c1n[c]cc(N)n1 + [CH2]N,391.6
C-N,[CH2]c1cc(N)nc(C(C)=O)n1 + [NH2] (amino radical),320.3
C-H,[CH2]C(=O)c1nc(N)cc(CN)n1 + [H] (hydrogen atom),400.5
N-H,CC(=O)c1nc([NH])cc(CN)n1 + [H] (hydrogen atom),424.1
C-H,CC(=O)c1nc(N)[c]c(CN)n1 + [H] (hydrogen atom),478.1
C-H,CC(=O)c1nc(N)cc([CH]N)n1 + [H] (hydrogen atom),322.6
N-H,CC(=O)c1nc(N)cc(C[NH])n1 + [H] (hydrogen atom),421.0

NCc1cnc(C(F)(F)F)nc1

bond,radicals formed,enthalpy of homolysis (kJ/mol)
C-N,[NH2] (amino radical) + [CH2]c1cnc(C(F)(F)F)nc1,308.9
C-C,[CH2]N + FC(F)(F)c1nc[c]cn1,410.8
C-C,NCc1cn[c]nc1 + F[C](F)F,434.2
C-F,NCc1cnc([C](F)F)nc1 + [F] (fluorine atom),493.2
N-H,[NH]Cc1cnc(C(F)(F)F)nc1 + [H] (hydrogen atom),420.6
C-H,N[CH]c1cnc(C(F)(F)F)nc1 + [H] (hydrogen atom),330.4
C-H,NCc1[c]nc(C(F)(F)F)nc1 + [H] (hydrogen atom),449.5

OCC1CCCC(C2CC2)O1

bond,radicals formed,enthalpy of homolysis (kJ/mol)
C-O,[OH] (hydroxyl radical) + [CH2]C1CCCC(C2CC2)O1,405.7
C-C,[CH2]O + [CH]1CCCC(C2CC2)O1,364.0
C-C,OCC1CCC[CH]O1 + [CH]1CC1,409.5
O-H,[O]CC1CCCC(C2CC2)O1 + [H] (hydrogen atom),447.1
C-H,O[CH]C1CCCC(C2CC2)O1 + [H] (hydrogen atom),398.7
C-H,OC[C]1CCCC(C2CC2)O1 + [H] (hydrogen atom),403.8
C-H,OCC1[CH]CCC(C2CC2)O1 + [H] (hydrogen atom),421.3
C-H,OCC1C[CH]CC(C2CC2)O1 + [H] (hydrogen atom),414.5
C-H,OCC1CC[CH]C(C2CC2)O1 + [H] (hydrogen atom),421.1
C-H,OCC1CCC[C](C2CC2)O1 + [H] (hydrogen atom),394.5
C-H,OCC1CCCC([C]2CC2)O1 + [H] (hydrogen atom),451.0
C-H,OCC1CCCC(C2[CH]C2)O1 + [H] (hydrogen atom),455.4